Geometry, calculated (gas phase, Å, at the energy minimum)

18
C8H7F2N
C 0.54 -2.57 0.94
F 0.10 -2.83 3.22
C 0.05 -0.29 0.06
H -0.08 -2.16 -1.00
C 0.17 -1.73 -0.03
C 0.91 -2.18 2.33
C -0.97 4.07 -1.88
C -0.46 1.90 -0.92
F 2.18 -2.58 2.59
H -0.57 -0.01 -1.93
H -1.08 2.20 -2.92
C -0.85 2.65 -1.97
C -0.34 0.47 -0.99
H 0.84 -1.11 2.54
H 0.59 -3.64 0.75
H -0.23 2.39 0.02
H 0.27 0.20 1.00
N -1.07 5.22 -1.83
SMILES: N#C/C=C/C=C/C=C\C(F)F

18
C8H7F2N
C -0.95 -1.49 0.95
H 2.77 0.78 -1.51
C 0.95 0.35 -0.55
C -0.37 0.71 -0.08
H 1.29 -0.66 -0.35
C 1.54 2.56 -1.58
H -2.81 -1.83 1.90
H -2.18 0.28 0.88
C -1.21 -0.11 0.58
H -0.00 -1.94 0.68
F 2.50 3.36 -1.04
N -1.39 -4.70 2.26
C -1.59 -3.59 1.96
C 1.80 1.15 -1.21
F 1.65 2.70 -2.94
H -0.72 1.71 -0.28
H 0.58 2.96 -1.29
C -1.85 -2.24 1.61
SMILES: N#C/C=C/C=C\C=C/C(F)F

18
C8H7F2N
H 2.29 1.26 -2.11
C -3.05 0.24 1.26
F 3.30 -0.29 -2.84
H 0.96 -1.86 1.05
H -3.39 -0.46 2.00
C -3.96 1.27 0.86
F 4.06 0.99 -1.25
C 2.27 -0.42 -0.75
C -0.88 -0.88 1.14
C 1.02 -0.20 -0.32
C -1.81 0.15 0.74
H 2.87 -1.24 -0.37
H -1.51 0.88 -0.00
C 0.37 -1.04 0.66
N -4.71 2.09 0.55
C 2.92 0.45 -1.76
H 0.47 0.64 -0.74
H -1.24 -1.59 1.88
SMILES: N#C/C=C/C=C\C=C\C(F)F

22
C10H9NO2
C -0.49 -0.58 0.96
C -1.10 -0.56 2.24
H -0.76 -2.68 0.56
H 0.31 -2.59 -1.66
C -0.37 -1.75 0.18
H -1.50 -1.48 2.65
H 2.29 -1.09 -2.90
H -0.25 -0.50 -3.92
H 1.71 0.56 -3.15
C 1.40 -0.46 -2.91
C 0.64 0.67 -0.80
C -1.17 0.60 2.95
C 0.75 -0.48 -1.55
H -1.62 0.67 3.92
O 0.57 -0.99 -3.92
O -0.71 2.91 3.06
C -0.62 1.77 2.35
N -0.05 1.81 1.18
C 0.23 -1.70 -1.05
H 1.02 1.61 -1.17
C 0.03 0.64 0.47
H -0.29 3.59 2.52
SMILES: OCc1ccc2ccc(O)nc2c1

22
C10H8O2S2
C -1.60 1.23 -0.38
H -1.73 -0.29 -1.98
H -2.29 1.28 4.08
C -1.15 0.15 -1.18
S 0.72 0.62 0.50
C 0.87 -1.39 -1.40
S 0.46 -2.04 -2.94
H -1.70 3.28 1.37
C -0.83 2.67 1.61
C -1.01 2.08 2.99
C 2.47 -3.05 -1.73
O -2.28 1.68 3.20
H 2.38 -1.78 0.09
C 1.96 -2.03 -0.88
H -2.55 1.72 -0.50
H 1.90 -3.85 -3.69
O -0.13 1.94 3.80
C 0.09 -0.31 -0.82
H 3.32 -3.66 -1.49
H 0.05 3.31 1.64
C 1.74 -3.17 -2.88
C -0.69 1.60 0.58
SMILES: O=C(O)Cc1ccc(-c2cccs2)s1

24
C8H12O4
C -0.03 -1.37 0.51
H 1.56 -2.70 0.90
H 1.29 -1.49 2.13
H 2.82 0.04 -1.35
H -0.57 -3.87 1.58
C 2.36 0.73 -2.05
C 0.09 0.32 -1.09
H 0.60 1.66 -2.73
H -0.70 -0.20 -1.64
C -0.07 -3.17 2.25
O -1.23 -1.39 0.39
C 0.78 -2.19 1.47
H -2.76 3.62 -1.05
H -1.41 3.86 0.10
C -0.60 1.39 -0.24
H 3.00 1.23 -2.76
H -2.72 2.73 0.50
H -0.84 -2.65 2.82
O -1.44 2.10 -1.00
C -2.12 3.15 -0.31
C 1.05 0.96 -2.04
O -0.41 1.58 0.93
O 0.77 -0.58 -0.24
H 0.55 -3.74 2.95
SMILES: C=C[C@@H](OC(=O)CC)C(=O)OC